## Acidities (calculated, isolated molecules, 298.15 K, machine-learned potential, ±0.4 kcal/mol)

### C#CCC=NO

{"ion_formed": "C#CCC=N[O-]", "atom": "O", "deprotonation_enthalpy_kcal_per_mol": 357.8}
{"ion_formed": "[C-]#CCC=NO", "atom": "C", "deprotonation_enthalpy_kcal_per_mol": 375.7}

### C=C(C)C=NO

{"ion_formed": "C=C(C)C=N[O-]", "atom": "O", "deprotonation_enthalpy_kcal_per_mol": 356.9}

### C=NO

{"ion_formed": "C=N[O-]", "atom": "O", "deprotonation_enthalpy_kcal_per_mol": 364.0}

### CC(=O)C=NO

{"ion_formed": "[CH2-]C(=O)C=NO", "atom": "C", "deprotonation_enthalpy_kcal_per_mol": 361.8}

### CC(=O)CC=NO

{"ion_formed": "CC(=O)[CH-]C=NO", "atom": "C", "deprotonation_enthalpy_kcal_per_mol": 345.5}
{"ion_formed": "CC(=O)CC=N[O-]", "atom": "O", "deprotonation_enthalpy_kcal_per_mol": 352.6}
{"ion_formed": "[CH2-]C(=O)CC=NO", "atom": "C", "deprotonation_enthalpy_kcal_per_mol": 361.4}

### CC(C)(C)C=NO

{"ion_formed": "CC(C)(C)C=N[O-]", "atom": "O", "deprotonation_enthalpy_kcal_per_mol": 363.6}